Geometry, calculated (isolated molecules, Å, at the energy minimum)

18
C5H9O3P
H 0.59 0.86 1.46
C -1.39 1.15 -0.80
O 1.83 -1.78 -1.58
C -1.94 -0.46 1.44
H -0.74 1.37 -1.64
C 2.01 -0.47 -1.46
H 1.63 -2.13 -0.70
O 2.23 0.25 -2.39
H -1.34 1.96 -0.08
C 0.66 0.10 0.68
H -2.98 -0.62 1.17
C 1.93 0.06 -0.05
P -0.91 -0.47 -0.08
H 2.69 0.80 0.18
H -1.87 0.49 1.99
H -2.41 1.07 -1.18
O 1.66 -0.90 0.96
H -1.64 -1.27 2.10

Structure: CP(C)[C@H]1O[C@H]1C(=O)O

18
C5H9O3P
H 1.93 1.27 1.20
C 1.97 0.25 0.82
H 0.98 -1.86 -2.15
O -2.71 2.62 0.55
H -0.47 1.39 1.31
H -1.10 0.11 -1.46
H 1.42 -0.42 1.48
O -1.01 -0.54 0.56
P 1.32 0.19 -0.90
C -0.48 0.20 -0.57
O -3.41 0.53 0.14
C -1.09 0.88 0.58
H 3.01 -0.05 0.79
H 1.07 -2.20 -0.41
H -2.99 -0.33 0.19
C -2.48 1.45 0.44
H 2.54 -1.85 -1.34
C 1.49 -1.61 -1.22

Structure: CP(C)[C@H]1O[C@@H]1C(=O)O

11
C4H3N3O
H 1.01 1.02 1.16
C 0.72 0.44 0.29
N 1.15 -0.53 -1.84
N -0.92 -0.83 -0.87
H 2.56 0.56 -0.83
H -2.53 -0.44 1.04
O -1.36 0.67 2.26
C -0.54 -0.11 0.19
C 1.55 0.19 -0.78
C -1.57 0.05 1.25
N -0.07 -1.02 -1.87

Structure: O=Cc1ccnnn1

9
C4HBrClFO
O 0.23 -0.45 1.25
C 0.11 -0.42 -1.00
C -0.33 0.83 -0.48
Br -0.65 2.00 2.19
C -0.25 0.78 0.87
Cl 1.02 -2.72 0.28
H 0.18 -0.73 -2.02
C 0.43 -1.14 0.10
F -0.75 1.86 -1.20

Structure: Fc1cc(Cl)oc1Br

29
C11H17N
H 0.03 0.96 -3.05
H -3.20 -0.16 -1.66
C 0.79 2.08 -1.39
H -1.20 -0.96 -2.91
C -2.72 -1.11 -1.41
C 1.80 0.70 2.75
H -2.82 -1.27 -0.34
H 0.38 2.30 2.64
H 2.77 -1.10 2.72
H -3.26 -1.91 -1.92
H -0.61 -2.63 -0.42
C -0.50 0.05 -1.19
H -0.85 -0.60 0.83
C 0.10 1.03 -1.98
H 1.42 3.00 0.45
C 0.89 2.17 -0.01
N 1.89 -0.72 2.41
C -1.25 -1.10 -1.82
H 1.86 -0.83 1.40
C -0.59 -2.44 -1.50
H -0.34 0.69 2.78
H 1.25 2.84 -2.01
H 1.88 0.79 3.83
H -1.12 -3.26 -1.99
C -0.39 0.15 0.20
H 0.45 -2.46 -1.82
C 0.29 1.20 0.80
C 0.45 1.26 2.30
H 2.60 1.30 2.31

Structure: CC(C)c1cccc(CCN)c1